One bond to hydrogen stretched or pressed, calculated positions (Å) and forces (kcal/mol/Å, ±0.2). Atoms in the order of the SMILES, hydrogens last

molecule                                            bond     relaxed length (Å)  length (Å)  force on H, away from its neighbour (kcal/mol/Å)  energy above the relaxed shape (kcal/mol)
COC(=O)C1=NNCC1                                     C8–H15   1.085               1.194       -61.6                                             3.7
C=C(S)CO/C=C\c1ccc(OC)cc1                           C15–H29  1.078               1.186       -65.9                                             3.9
O=[N+]([O-])c1ccc(C[C@@H](O)[C@@H](O)[C@H]2CO2)cc1  C8–H20   1.091               1.308       -89.5                                             12.0
C#CC[C@@H]1N[C@H]1C(=C)C                            C8–H16   1.081               0.995       88.3                                              3.5

**COC(=O)C1=NNCC1**

{"atoms": ["C", "O", "C", "O", "C", "N", "N", "C", "C", "H", "H", "H", "H", "H", "H", "H", "H"],
 "positions": [[-0.599, -1.919, -2.665], [0.042, -1.424, -1.486], [-0.604, -0.415, -0.898], [-1.64, 0.059, -1.304], [0.066, 0.095, 0.31], [1.146, -0.419, 0.786], [1.438, 0.22, 1.969], [0.744, 1.519, 1.998], [-0.49, 1.209, 1.154], [0.041, -2.715, -3.027], [-0.689, -1.13, -3.407], [-1.589, -2.298, -2.428], [2.433, 0.23, 2.126], [1.351, 2.295, 1.522], [0.498, 1.84, 3.121], [-0.852, 2.048, 0.568], [-1.317, 0.836, 1.763]],
 "forces": [[-0.4, 0.7, 0.1], [0.1, 0.0, 0.2], [-0.4, 0.3, -0.2], [0.2, -0.2, 0.1], [0.8, -0.6, -0.1], [-0.6, 0.4, 0.0], [-0.7, 1.7, 1.2], [-11.5, 12.5, 52.8], [-1.2, 1.0, 1.7], [0.3, -0.4, -0.2], [0.0, -0.1, 0.0], [0.0, 0.0, 0.0], [0.2, 0.0, 0.3], [-0.3, 0.8, 2.2], [13.0, -15.9, -58.1], [0.3, -0.1, 0.3], [0.2, -0.1, -0.3]]}

**C=C(S)CO/C=C\c1ccc(OC)cc1**

{"atoms": ["C", "C", "S", "C", "O", "C", "C", "C", "C", "C", "C", "O", "C", "C", "C", "H", "H", "H", "H", "H", "H", "H", "H", "H", "H", "H", "H", "H", "H"],
 "positions": [[-1.509, -4.755, -1.491], [-0.698, -3.696, -1.434], [-0.584, -2.562, -2.777], [0.233, -3.47, -0.277], [0.17, -2.139, 0.222], [-1.013, -1.829, 0.826], [-1.371, -0.58, 1.144], [-0.659, 0.674, 0.908], [-1.297, 1.875, 1.26], [-0.693, 3.102, 1.067], [0.586, 3.169, 0.511], [1.102, 4.418, 0.36], [2.395, 4.511, -0.202], [1.242, 1.995, 0.155], [0.622, 0.763, 0.356], [-1.515, -5.477, -0.685], [-2.158, -4.931, -2.336], [-0.224, -1.511, -2.029], [0.001, -4.181, 0.521], [1.267, -3.606, -0.591], [-1.658, -2.671, 1.048], [-2.329, -0.497, 1.64], [-2.289, 1.837, 1.69], [-1.189, 4.022, 1.339], [2.418, 4.096, -1.212], [2.631, 5.568, -0.241], [3.133, 3.997, 0.416], [2.233, 2.017, -0.271], [1.203, -0.227, 0.059]],
 "forces": [[-0.1, -0.5, 0.6], [0.2, 0.1, -0.1], [-0.1, 0.3, 0.0], [0.2, -0.3, 0.2], [-0.3, -1.8, -0.2], [0.1, -0.5, 0.2], [-0.4, 0.5, 0.1], [0.8, -2.1, -0.2], [0.6, 0.0, -0.6], [-0.3, 0.3, 0.2], [-0.4, 0.2, -0.1], [0.4, 0.1, -0.1], [-0.3, -0.1, -0.6], [1.2, -2.3, -0.4], [30.4, -49.7, -15.3], [0.0, 0.3, -0.4], [-0.1, 0.0, -0.2], [0.0, -0.1, 0.0], [0.1, 0.1, -0.2], [-0.4, 0.1, 0.1], [0.0, 0.2, 0.0], [0.3, 0.1, -0.2], [0.1, -0.1, 0.1], [0.0, -0.1, 0.0], [0.0, -0.1, 0.1], [-0.1, 0.5, 0.1], [0.3, -0.3, 0.3], [0.0, 0.3, -0.1], [-32.1, 55.1, 16.6]]}

**O=[N+]([O-])c1ccc(C[C@@H](O)[C@@H](O)[C@H]2CO2)cc1**

{"atoms": ["O", "N", "O", "C", "C", "C", "C", "C", "C", "O", "C", "O", "C", "C", "O", "C", "C", "H", "H", "H", "H", "H", "H", "H", "H", "H", "H", "H", "H", "H"],
 "positions": [[-1.332, 0.941, -5.107], [-1.028, -0.148, -4.642], [-1.242, -1.222, -5.183], [-0.359, -0.166, -3.336], [-0.113, 1.036, -2.693], [0.513, 1.005, -1.454], [0.891, -0.201, -0.864], [1.542, -0.234, 0.492], [0.707, -0.969, 1.539], [1.401, -1.051, 2.775], [-0.684, -0.369, 1.783], [-1.295, -1.069, 2.843], [-0.599, 1.118, 2.044], [-1.145, 1.729, 3.25], [0.273, 1.517, 3.122], [0.637, -1.392, -1.552], [0.01, -1.385, -2.788], [-0.408, 1.962, -3.16], [0.72, 1.936, -0.943], [2.693, -0.852, 0.421], [1.745, 0.781, 0.838], [0.561, -2.004, 1.224], [1.409, -0.161, 3.153], [-1.302, -0.511, 0.894], [-0.578, -1.362, 3.416], [-0.499, 1.74, 1.162], [-1.632, 1.09, 3.971], [-1.438, 2.77, 3.229], [0.939, -2.335, -1.117], [-0.192, -2.296, -3.328]],
 "forces": [[0.2, 0.2, 0.2], [-0.3, 0.2, -0.5], [0.2, -0.5, 0.1], [0.0, 1.2, 0.3], [-0.1, -1.3, 0.0], [0.5, 0.5, 0.6], [3.5, -2.6, 0.3], [66.3, -37.0, -5.4], [6.0, -3.8, -0.2], [-1.4, 0.6, 0.0], [0.1, 0.8, 0.0], [-0.5, 0.5, -1.1], [-0.1, 0.6, 0.7], [0.7, 0.7, -0.9], [-0.4, -0.2, -0.2], [-0.9, 0.0, -0.2], [0.3, -0.8, 0.7], [-0.1, 0.5, -0.2], [0.2, 0.3, 0.1], [-78.4, 42.8, 5.2], [3.9, -1.9, -0.4], [-0.2, 0.6, 0.2], [0.2, -0.5, -0.1], [-0.1, -0.1, 0.0], [0.8, -0.3, 0.6], [0.0, 0.2, -0.2], [-0.4, -0.4, 0.6], [0.0, -0.3, 0.0], [0.3, 0.0, -0.1], [0.0, 0.0, 0.0]]}

**C#CC[C@@H]1N[C@H]1C(=C)C**

{"atoms": ["C", "C", "C", "C", "N", "C", "C", "C", "C", "H", "H", "H", "H", "H", "H", "H", "H", "H", "H", "H"],
 "positions": [[-0.095, 0.264, 3.545], [0.118, 0.958, 2.582], [0.338, 1.775, 1.392], [-0.229, 1.158, 0.129], [-1.511, 0.454, 0.15], [-0.275, -0.308, -0.082], [-0.058, -0.896, -1.428], [-1.007, -0.877, -2.365], [1.308, -1.474, -1.65], [-0.267, -0.335, 4.404], [1.408, 1.945, 1.26], [-0.122, 2.753, 1.547], [-0.098, 1.772, -0.754], [-1.793, 0.315, 1.116], [0.085, -0.903, 0.751], [-0.838, -1.257, -3.269], [-1.975, -0.446, -2.154], [1.404, -1.884, -2.653], [1.514, -2.268, -0.93], [2.076, -0.712, -1.511]],
 "forces": [[0.0, -0.1, 0.1], [0.1, 0.2, -0.2], [-0.3, 0.4, -0.1], [0.3, 0.3, 0.6], [0.0, -0.4, -0.2], [0.3, -0.1, 0.1], [-1.1, 1.2, 2.0], [-14.8, 32.2, 76.6], [-0.4, -0.2, -0.1], [0.0, 0.0, 0.1], [-0.1, 0.0, 0.0], [0.3, -0.4, 0.0], [0.0, 0.1, 0.0], [0.1, 0.0, 0.0], [0.1, 0.0, 0.1], [15.0, -33.7, -80.2], [0.5, 0.4, 1.5], [0.1, 0.0, -0.1], [-0.1, 0.0, -0.1], [0.2, 0.1, 0.0]]}